Calculated conformers (gas phase, atoms numbered as in the SMILES, hydrogens last, machine-learned potential, ±0.4 kJ/mol)

CN(C)[C@H]1NC[C@H](OC(F)(F)F)N1P(C)C:

conformer: shape | energy above the lowest (kJ/mol)
1: C1-N2-C4-N5 70°; C6-C7-O8-C9 98°; C7-O8-C9-F10 62°; C7-N13-P14-C15 -121° | 0.0
2: C1-N2-C4-N5 -170°; C6-C7-O8-C9 101°; C7-O8-C9-F10 64°; C7-N13-P14-C15 -53° | 14.8
3: C1-N2-C4-N5 77°; C6-C7-O8-C9 95°; C7-O8-C9-F10 63°; C7-N13-P14-C15 -106° | 16.7
4: C1-N2-C4-N5 -64°; C6-C7-O8-C9 95°; C7-O8-C9-F10 64°; C7-N13-P14-C15 45° | 24.8
5: C1-N2-C4-N5 82°; C6-C7-O8-C9 88°; C7-O8-C9-F10 -56°; C7-N13-P14-C15 138° | 28.2

CN(C)[C@H]1NC[C@@H](OC(F)(F)F)N1P(C)C:

1: C1-N2-C4-N5 70°; C6-C7-O8-C9 -166°; C7-O8-C9-F10 174°; C7-N13-P14-C15 131° | 0.0
2: C1-N2-C4-N5 -52°; C6-C7-O8-C9 -101°; C7-O8-C9-F10 55°; C7-N13-P14-C15 74° | 4.2
3: C1-N2-C4-N5 -169°; C6-C7-O8-C9 -175°; C7-O8-C9-F10 171°; C7-N13-P14-C15 -39° | 15.4
4: C1-N2-C4-N5 -169°; C6-C7-O8-C9 -90°; C7-O8-C9-F10 176°; C7-N13-P14-C15 -104° | 17.1
5: C1-N2-C4-N5 78°; C6-C7-O8-C9 -98°; C7-O8-C9-F10 175°; C7-N13-P14-C15 -145° | 17.4

CN(C)[C@H]1NC[C@H]2CCSCC[C@@]21B(O)O:

1: C1-N2-C4-N5 57°; C12-C13-B14-O15 46°; C13-B14-O15-H36 3°; C13-B14-O16-H37 16°; hydrogen bond O16-H···N2 1.86 Å | 0.0
2: C1-N2-C4-N5 57°; C12-C13-B14-O15 -175°; C13-B14-O15-H36 18°; C13-B14-O16-H37 -178°; hydrogen bond O15-H···N5 1.96 Å | 11.4
3: C1-N2-C4-N5 9°; C12-C13-B14-O15 -2°; C13-B14-O15-H36 167°; C13-B14-O16-H37 -176° | 16.5
4: C1-N2-C4-N5 143°; C12-C13-B14-O15 -17°; C13-B14-O15-H36 8°; C13-B14-O16-H37 178° | 25.3
5: C1-N2-C4-N5 60°; C12-C13-B14-O15 -11°; C13-B14-O15-H36 -178°; C13-B14-O16-H37 176° | 38.1

CN(C)[C@H]1NC[C@@H]2CCSCC[C@@]21B(O)O:

1: C1-N2-C4-N5 -41°; C12-C13-B14-O15 -75°; C13-B14-O15-H36 -20°; C13-B14-O16-H37 -176°; hydrogen bond O15-H···N2 1.89 Å | 0.0
2: C1-N2-C4-N5 49°; C12-C13-B14-O15 161°; C13-B14-O15-H36 -4°; C13-B14-O16-H37 -179° | 16.0
3: C1-N2-C4-N5 50°; C12-C13-B14-O15 162°; C13-B14-O15-H36 176°; C13-B14-O16-H37 -180° | 18.1
4: C1-N2-C4-N5 50°; C12-C13-B14-O15 163°; C13-B14-O15-H36 174°; C13-B14-O16-H37 -177° | 25.8
5: C1-N2-C4-N5 146°; C12-C13-B14-O15 -6°; C13-B14-O15-H36 177°; C13-B14-O16-H37 0° | 42.3